**Geometry (computed, gas phase, Å, at the energy minimum)**

37
C13H13BF4O5S
C -2.9183 -0.2499 -0.3186
B 1.3697 0.9070 -1.4522
C -2.7938 0.3992 -1.6904
H 3.8944 0.3866 2.5629
C 2.9624 0.1744 2.0627
C 0.7742 -0.7568 2.0161
C -2.3814 1.8558 -1.4865
H -2.1954 -2.4153 1.4765
O 3.7954 1.3402 0.1537
C 2.7674 0.5927 0.7579
H -2.0439 -0.1296 -2.2728
O 2.0097 1.9983 -1.9368
C -1.7085 0.2050 0.4895
C -3.0415 -1.7681 -0.3680
H -1.7275 2.2051 -2.2810
H -3.7295 0.3300 -2.2416
H 0.0603 -0.4390 -1.8613
O -3.0635 -2.3543 -1.4255
O 0.5306 0.2711 -2.3054
F -0.2209 -1.4232 2.6231
S -1.4833 1.9496 0.1045
C 0.5864 -0.3276 0.7061
H -3.7988 0.1360 0.2043
H 2.0481 -0.8689 3.7206
O -0.5969 -0.6210 0.0741
C -3.1487 -2.4827 0.9520
H -3.3970 -3.5253 0.7816
F 5.4971 -0.0566 0.5037
H -3.9053 -2.0142 1.5817
H -3.2427 2.5155 -1.4119
F 5.6069 1.4735 -1.0057
C 1.9443 -0.5171 2.7054
C 1.5934 0.3764 0.0347
H 2.6371 2.3697 -1.3158
F 4.3548 -0.2556 -1.2980
H -1.8341 0.0966 1.5659
C 4.7989 0.6225 -0.4053
SMILES: CC(=O)[C@@H]1CCS[C@@H]1Oc1c(F)ccc(OC(F)(F)F)c1B(O)O

44
C12H22N8OS
C 1.7572 -2.2146 1.1582
H -3.7376 2.8265 -1.1119
N 2.0110 0.6320 0.6529
H 2.1965 1.2456 -2.0359
H -0.2918 -1.8024 0.7948
H -3.7902 2.3915 0.6117
H -1.7205 -1.9063 -1.9436
N 1.1569 -0.5955 -1.1668
C -2.2455 0.4015 1.7904
C 2.2334 -1.5946 -1.1027
N 2.9532 3.1482 -1.6131
C 0.0713 -0.9435 -2.0672
S 0.1722 -0.6819 2.8321
H -2.3069 3.0351 -0.0667
H 1.5352 -3.0574 1.8102
H 3.1445 -1.0828 -0.7951
C -0.3722 0.8992 0.1320
H -0.3106 1.4584 -0.8047
H 2.6540 -1.7248 1.5397
H -1.9823 -0.4992 3.7270
H -3.3309 0.2680 1.8365
H 1.2447 -3.2544 -0.4969
C 0.5719 -1.2472 1.1557
C -1.6356 -0.6529 2.7054
C 2.4021 1.7732 -0.0060
H -1.8016 -0.7371 0.0170
H 0.5389 -1.1022 -3.0411
H -1.9544 -1.6501 2.3977
C -2.7263 1.0112 -0.6265
H 1.9380 0.8258 1.6452
H -0.5887 -0.0863 -2.1664
N 2.0355 -2.7024 -0.1884
C 0.8151 -0.0839 0.1713
H -2.0270 1.3975 2.1811
O -3.0623 0.4656 -1.6596
C -3.1720 2.4074 -0.2860
N 2.8270 2.8851 0.5575
H -0.4785 -2.9261 -2.1865
H -0.1975 1.6260 0.9259
C -1.7854 0.3053 0.3310
N -0.7592 -2.0945 -1.6849
H 2.3776 -1.9829 -2.1103
N 2.4751 1.9125 -1.3365
N 3.1660 3.7075 -0.4765
SMILES: CC(=O)[C@@H]1CCS[C@@H]2CNCN(CN)[C@@]2(Nc2nnn[nH]2)C1

44
C12H22N8OS
C -0.5578 -2.8742 -0.4218
H -4.3002 0.8990 1.5695
N -1.9515 -2.5752 -0.7365
O 2.9148 1.3518 -2.4569
H 2.5140 3.2517 -0.0657
H -0.7001 -2.1669 1.5799
H 0.5851 -0.6265 -1.6228
H -2.3154 -0.3122 1.9494
H -3.1217 -1.0095 -1.4506
N -0.9433 3.6898 1.3998
H 0.9347 3.0566 -0.7734
H 0.7038 -0.0354 2.0631
C 2.5785 -2.0705 -0.2275
C 3.0510 -0.6503 -0.4979
H -0.4757 -3.9033 -0.0775
H 2.2609 3.6848 -1.7822
H 0.0870 -2.7642 -1.3018
H -2.1633 2.0664 0.8794
C -0.3401 -0.4654 0.3593
N -3.6074 0.8682 0.8305
C -0.0901 -1.9484 0.6992
H 3.8535 -0.4064 0.1996
N -1.7496 -0.2951 -0.0686
H -3.3514 -1.2631 0.8803
C 2.3766 1.5905 -1.3973
N -1.2307 2.3907 1.1711
H 2.0250 -2.4711 -1.0735
H 0.0302 0.9581 -1.1585
H -2.2897 -3.2019 -1.4555
C 2.0015 2.9885 -0.9910
H -1.4562 -0.9443 -2.0239
H 3.4850 -0.6397 -1.4995
S 1.5884 -2.3237 1.2684
C -2.0859 -1.1879 -1.1625
H 3.4431 -2.7200 -0.0944
N -0.1419 0.2774 1.6013
H -4.1155 0.8383 -0.0452
H 2.0044 0.9046 0.5733
C -2.7763 -0.3386 0.9660
C -0.1944 1.6579 1.5957
N 0.2268 3.7167 1.9389
N 0.7348 2.4628 2.0719
C 0.5554 0.0743 -0.7886
C 2.0037 0.4656 -0.4233
SMILES: CC(=O)[C@@H]1CCS[C@@H]2CNCN(CN)[C@]2(Nc2nnn[nH]2)C1

44
C12H22N8OS
N 0.0543 -3.0096 1.7288
C 2.8312 -0.0690 0.6177
N -0.7218 -3.0203 2.8497
O 2.5066 2.4652 1.8195
N -1.5103 -0.5604 -3.2119
H 4.1436 0.3565 -1.0289
N -1.4497 -1.4585 1.6312
H -0.1513 1.4388 3.1903
C 3.0810 0.4302 -0.7987
C -0.4223 -2.0302 0.9862
H -0.4846 1.0553 0.9615
H 0.9590 -2.0427 -0.4547
C 1.7203 1.6004 2.1408
H 0.9631 2.6864 3.8209
H 0.4947 0.9565 -2.3016
C 0.5734 -0.1030 -2.0492
N -2.8196 1.4400 0.4439
C -0.1443 -0.2856 -0.6890
H -2.0261 -0.6834 1.3333
H -3.1993 -0.7863 -2.0065
H -2.8114 1.3356 -1.7002
H 1.1640 -0.4358 1.9241
H 3.6464 0.2903 1.2472
H 0.6562 1.6656 -0.2104
C 0.8896 1.6922 3.3923
H -1.3772 1.9856 -0.9448
C -2.1475 1.2233 -0.8418
C -0.0947 -0.9032 -3.1684
H 2.8003 1.4746 -0.9266
H -1.9329 -1.9887 -1.6945
H 2.8917 -1.1579 0.6143
S 2.3160 -0.5855 -2.0869
H -2.9897 2.4270 0.5946
N 0.0494 -1.6560 -0.2419
N -1.6177 -2.1012 2.8136
H -1.9585 -1.0466 -3.9784
H -3.7272 0.9901 0.4362
C 1.5110 0.3661 1.2696
H 0.3735 -0.6395 -4.1152
C -2.1234 -0.9404 -1.9466
N -1.6025 -0.1243 -0.8694
H 1.2583 0.9564 4.1087
C 0.3578 0.7668 0.3325
H 0.0705 -1.9746 -2.9913
SMILES: CC(=O)[C@@H]1CCS[C@H]2CNCN(CN)[C@]2(Nc2nnn[nH]2)C1

22
C9H11NO
H -2.9336 -0.8988 -0.4605
C -1.7900 0.8374 0.2599
C -0.7715 -1.0551 -0.6561
C 0.4448 1.1411 1.4695
H 2.1743 2.1697 0.6992
C 1.9307 1.3947 1.4250
N -0.2895 -2.1581 -1.2958
H 2.2706 -0.1307 -1.5485
H 2.2867 1.6719 2.4123
C -0.2721 1.1065 0.1260
O -0.1349 0.9416 2.5147
H -0.0727 2.0551 -0.3796
H 2.4306 0.4797 1.1057
H -2.1716 1.1988 1.2111
C -2.0131 -0.6888 0.0840
H -2.3024 1.3617 -0.5454
C 0.9924 -1.8909 -1.7261
C 0.1921 -0.0883 -0.6672
C 1.3292 -0.6113 -1.3444
H 1.5520 -2.6238 -2.2790
H -2.0709 -1.1958 1.0491
H -0.7810 -3.0168 -1.4541
SMILES: CC(=O)[C@@H]1CCc2[nH]ccc21